# Geometry (computed, gas phase, Å, at the energy minimum)

## CC[C@H]1C[C@@H](NC(C)=O)CC[C@H]1O, C10H19NO2

32
C10H19NO2
C -0.1829 -3.8218 -0.8225
C -0.2510 -2.3539 -1.2246
C 0.0979 -1.3733 -0.1064
C 0.0502 0.0637 -0.6186
C 0.4281 1.0657 0.4672
N 0.3734 2.4307 -0.0239
C 1.3651 2.9604 -0.7844
C 1.1184 4.3565 -1.3030
O 2.3906 2.3497 -1.0376
C -0.4807 0.9129 1.6758
C -0.4327 -0.5169 2.2013
C -0.7907 -1.5329 1.1302
O -2.1699 -1.3290 0.8248
H 0.7952 -4.0649 -0.4062
H -0.3498 -4.4685 -1.6824
H -0.9309 -4.0776 -0.0716
H -1.2460 -2.1175 -1.6155
H 0.4355 -2.1748 -2.0543
H 1.1220 -1.5909 0.2219
H -0.9632 0.2891 -0.9631
H 0.7272 0.1835 -1.4654
H 1.4646 0.8853 0.7612
H -0.4801 2.9477 0.0885
H 0.2588 4.8384 -0.8416
H 2.0089 4.9533 -1.1265
H 0.9602 4.3023 -2.3785
H -1.5074 1.1538 1.3867
H -0.1813 1.6131 2.4569
H 0.5739 -0.7405 2.5634
H -1.1168 -0.6357 3.0413
H -0.6564 -2.5367 1.5451
H -2.4302 -1.9710 0.1616

Rotational constants (GHz): 1.403, 0.419, 0.359

## CC[C@H]1C[C@@H](NC(C)=O)CC[C@@H]1O, C10H19NO2

32
C10H19NO2
C 0.0488 2.8142 -2.3474
C 0.9509 2.5211 -1.1560
C 0.3289 1.5752 -0.1305
C 0.0836 0.1839 -0.7142
C -0.5009 -0.7809 0.3060
N -0.7058 -2.0776 -0.3140
C -1.5684 -2.9905 0.2009
C -1.6696 -4.2970 -0.5481
O -2.2324 -2.7657 1.1992
C 0.3941 -0.8748 1.5362
C 0.5993 0.5098 2.1349
C 1.1977 1.4661 1.1160
O 1.3337 2.7758 1.6556
H -0.1486 1.9238 -2.9431
H -0.9108 3.2127 -2.0156
H 0.5048 3.5524 -3.0056
H 1.2001 3.4535 -0.6517
H 1.8952 2.0889 -1.5023
H -0.6320 1.9952 0.1899
H 1.0380 -0.2177 -1.0793
H -0.5864 0.2503 -1.5721
H -1.4833 -0.4253 0.6249
H -0.1557 -2.3238 -1.1167
H -2.6891 -4.4058 -0.9113
H -0.9814 -4.3660 -1.3879
H -1.4758 -5.1107 0.1462
H 1.3570 -1.3006 1.2364
H -0.0582 -1.5516 2.2596
H -0.3570 0.9196 2.4705
H 1.2511 0.4520 3.0103
H 2.1854 1.0893 0.8116
H 1.7867 2.7042 2.4977

Rotational constants (GHz): 1.353, 0.406, 0.333

## CO[C@]1(OC(F)(F)F)C[C@H](SCC2(F)CC2)CC[C@H]1CCO, C14H22F4O3S

44
C14H22F4O3S
C 1.0590 -2.5573 -1.1066
O 0.9087 -1.2221 -0.6488
C -0.3439 -0.6409 -0.7849
O -0.6807 -0.5501 -2.2067
C -0.0802 0.3348 -3.0117
F 1.2423 0.4073 -2.8490
F -0.3188 -0.0324 -4.2649
F -0.5565 1.5767 -2.8619
C -0.2521 0.7290 -0.1302
C -0.2022 0.6944 1.4004
S 1.3487 0.1165 2.1744
C 2.6469 0.9045 1.2007
C 2.7557 2.3870 1.3653
F 1.6826 3.0511 0.8073
C 3.3200 3.0075 2.5868
C 4.0611 3.0948 1.2610
C -1.3108 -0.2001 1.9569
C -1.2937 -1.5807 1.3094
C -1.4831 -1.4884 -0.2066
C -2.8783 -0.9655 -0.5892
C -3.4953 -1.7469 -1.7378
O -4.7768 -1.2582 -2.0965
H 0.6401 -3.2721 -0.3972
H 2.1286 -2.7245 -1.1854
H 0.6007 -2.6964 -2.0855
H -1.1410 1.2986 -0.4021
H 0.5995 1.2693 -0.5345
H -0.3548 1.7166 1.7419
H 2.5386 0.6322 0.1508
H 3.5687 0.4483 1.5625
H 3.6984 2.3503 3.3550
H 2.8410 3.9094 2.9340
H 4.0502 4.0501 0.7595
H 4.9530 2.5021 1.1243
H -1.2084 -0.2869 3.0397
H -2.2701 0.2883 1.7668
H -2.0884 -2.2015 1.7257
H -0.3443 -2.0690 1.5346
H -1.3837 -2.4906 -0.6305
H -2.8588 0.0890 -0.8634
H -3.5382 -1.0533 0.2795
H -3.5460 -2.8092 -1.4736
H -2.8796 -1.6537 -2.6287
H -5.3583 -1.3579 -1.3406

Rotational constants (GHz): 0.384, 0.176, 0.148